Reaction enthalpies from bond strengths, computed (isolated molecules, 298.15 K, bond dissociation enthalpies in kcal/mol, ±0.5 kcal/mol):

CN(C)CC=NCC(N)=O + Br (hydrogen bromide) -> NC(=O)CN=CBr + CN(C)C (trimethylamine)
Broken: C-C in CN(C)CC=NCC(N)=O 83.3, Br-H in Br (hydrogen bromide) 87.2
Formed: C-Br in NC(=O)CN=CBr 73.3, C-H in CN(C)C (trimethylamine) 92.4
ΔH = 170.5 - 165.7 = 4.8 kcal/mol

Oc1nc2ccc(Cl)cc2[nH]1 + [H][H] (hydrogen) -> Oc1nc2ccccc2[nH]1 + Cl (hydrogen chloride)
Broken: C-Cl in Oc1nc2ccc(Cl)cc2[nH]1 97.1, H-H in [H][H] (hydrogen) 104.1
Formed: C-H in Oc1nc2ccccc2[nH]1 113.2, Cl-H in Cl (hydrogen chloride) 103.0
ΔH = 201.2 - 216.2 = -15.0 kcal/mol

FC(F)(F)c1ncc[nH]1 + OO (hydrogen peroxide) -> O (water) + Oc1c[nH]c(C(F)(F)F)n1
Broken: H-C in FC(F)(F)c1ncc[nH]1 118.3, O-O in OO (hydrogen peroxide) 50.1
Formed: H-O in O (water) 118.6, C-O in Oc1c[nH]c(C(F)(F)F)n1 117.9
ΔH = 168.4 - 236.5 = -68.1 kcal/mol